Conformers, computed (isolated molecules, atoms numbered as in the SMILES, hydrogens last, machine-learned potential, ±0.1 kcal/mol):

NCc1ccc(NCc2cccnc2/C=N\c2nnno2)cc1:

conformer,shape,relative energy (kcal/mol)
1,H24-N1-C2-C3 -64°; N1-C2-C3-C4 -46°; C5-C6-N7-C8 -169°; C6-N7-C8-C9 180°; N7-C8-C9-C10 -128°,0.00
2,H24-N1-C2-C3 65°; N1-C2-C3-C4 46°; C5-C6-N7-C8 167°; C6-N7-C8-C9 80°; N7-C8-C9-C10 -152°,0.46
3,H24-N1-C2-C3 64°; N1-C2-C3-C4 -128°; C5-C6-N7-C8 -18°; C6-N7-C8-C9 -175°; N7-C8-C9-C10 109°,0.56
4,H24-N1-C2-C3 -57°; N1-C2-C3-C4 93°; C5-C6-N7-C8 -17°; C6-N7-C8-C9 82°; N7-C8-C9-C10 -153°,0.68
5,H24-N1-C2-C3 -57°; N1-C2-C3-C4 -87°; C5-C6-N7-C8 20°; C6-N7-C8-C9 -85°; N7-C8-C9-C10 -8°,0.80

CP(C)c1nccnc1N:

conformer,shape,relative energy (kcal/mol)
1,C1-P2-C4-N5 -1°; N8-C9-N10-H19 17°,0.00
2,C1-P2-C4-N5 -140°; N8-C9-N10-H19 151°,5.90

C[S@](=O)C/N=C/Br:

conformer,shape,relative energy (kcal/mol)
1,C1-S2-C4-N5 55°; S2-C4-N5-C6 79°,0.00
2,C1-S2-C4-N5 179°; S2-C4-N5-C6 -86°,1.95
3,C1-S2-C4-N5 -63°; S2-C4-N5-C6 -110°,2.16

13
C[S@](=O)C/N=C/Br conformer 1, 0.00 kcal/mol
C -0.5874 -0.9717 -1.5314
S -0.1584 0.7482 -1.2522
O 1.3198 0.8077 -1.1536
C -0.7602 0.8645 0.4744
N -0.1362 -0.1497 1.2808
C 1.0393 0.1066 1.6523
Br 2.0297 -1.1768 2.6135
H -0.2493 -1.2064 -2.5372
H -0.0769 -1.5896 -0.7982
H -1.6680 -1.0874 -1.4623
H -1.8415 0.7422 0.4633
H -0.5021 1.8855 0.7663
H 1.5910 1.0269 1.4844

13
C[S@](=O)C/N=C/Br conformer 2, 1.95 kcal/mol
C 2.0166 0.9146 -0.1290
S 0.9029 -0.1492 0.7960
O 0.9986 -1.5017 0.1984
C -0.6165 0.5689 0.0812
N -1.7372 -0.1384 0.6521
C -2.0578 -1.2028 0.0633
Br -3.4530 -2.2770 0.7283
H 3.0253 0.5816 0.1001
H 1.8841 1.9464 0.1928
H 1.8195 0.8004 -1.1932
H -0.6637 1.6229 0.3480
H -0.5156 0.4427 -1.0013
H -1.6031 -1.6085 -0.8368

13
C[S@](=O)C/N=C/Br conformer 3, 2.16 kcal/mol
C 1.4236 0.9728 -0.9889
S 0.6388 1.1675 0.6104
O 1.7169 1.2629 1.6198
C 0.0236 -0.5492 0.7337
N -0.9291 -0.8091 -0.3201
C -2.1287 -0.9345 0.0295
Br -3.4826 -1.2206 -1.2466
H 0.6754 0.6722 -1.7191
H 1.8523 1.9368 -1.2487
H 2.2079 0.2241 -0.8929
H -0.3821 -0.6298 1.7463
H 0.8950 -1.1943 0.6284
H -2.5110 -0.8989 1.0482

C[S@](=O)C/N=C\Br:

conformer,shape,relative energy (kcal/mol)
1,C1-S2-C4-N5 60°; S2-C4-N5-C6 95°,0.00
2,C1-S2-C4-N5 -64°; S2-C4-N5-C6 -88°,0.38
3,C1-S2-C4-N5 -64°; S2-C4-N5-C6 -178°,0.80
4,C1-S2-C4-N5 177°; S2-C4-N5-C6 -105°,1.30

13
C[S@](=O)C/N=C\Br conformer 1, 0.00 kcal/mol
C -0.6718 1.5375 -1.1068
S -0.0881 -0.1256 -1.4529
O -1.2131 -1.0384 -1.1585
C 1.0744 -0.2440 -0.0403
N 0.3544 -0.0810 1.1839
C -0.0619 -1.0671 1.8356
Br 0.2751 -2.9214 1.4811
H -1.1011 1.5607 -0.1091
H 0.1569 2.2381 -1.1980
H -1.4276 1.7524 -1.8574
H 1.5518 -1.2204 -0.1452
H 1.8039 0.5545 -0.1646
H -0.6529 -0.9454 2.7322

13
C[S@](=O)C/N=C\Br conformer 2, 0.38 kcal/mol
C -1.4264 -1.0117 -0.8288
S -0.3427 0.3588 -1.2360
O 0.2227 0.0775 -2.5731
C 0.9776 -0.0887 -0.0491
N 0.4802 0.0026 1.2959
C 0.5255 1.0761 1.9398
Br 1.2768 2.7401 1.3425
H -0.9056 -1.9390 -1.0598
H -2.3093 -0.9099 -1.4540
H -1.6940 -0.9596 0.2244
H 1.7935 0.6029 -0.2639
H 1.2690 -1.1108 -0.2808
H 0.1327 1.1618 2.9429

13
C[S@](=O)C/N=C\Br conformer 3, 0.80 kcal/mol
C -0.6673 1.5854 1.0147
S -1.4789 0.7383 -0.3421
O -2.7271 0.1499 0.1959
C -0.3077 -0.6480 -0.4184
N 0.9972 -0.1687 -0.7964
C 1.9563 -0.9560 -0.9437
Br 1.8801 -2.8576 -0.7152
H 0.3370 1.8693 0.7078
H -1.2625 2.4673 1.2356
H -0.6503 0.9182 1.8751
H -0.3077 -1.1312 0.5620
H -0.7149 -1.3445 -1.1528
H 2.9458 -0.6225 -1.2226

13
C[S@](=O)C/N=C\Br conformer 4, 1.30 kcal/mol
C 1.2009 1.2469 -1.3750
S -0.4712 0.6739 -1.0473
O -1.0724 1.6205 -0.0849
C 0.0730 -0.7733 -0.0732
N -1.1152 -1.4224 0.3949
C -1.4930 -1.3413 1.5850
Br -0.5859 -0.4724 3.0387
H 1.7344 0.5028 -1.9644
H 1.1063 2.1696 -1.9413
H 1.7017 1.4398 -0.4283
H 0.6084 -1.4365 -0.7517
H 0.7237 -0.4066 0.7246
H -2.4106 -1.8011 1.9229

C#CN(c1nocc1SC)[C@H]1CN[C@H](C#N)C[C@H]1C(C)C:

conformer,shape,relative energy (kcal/mol)
1,C2-N3-C4-N5 -159°; C7-C8-S9-C10 -114°; C2-N3-C11-C12 -42°; C17-C18-C19-C20 51°; N3 on C11 equatorial; C15 on C14 equatorial; C19 on C18 axial,0.00
2,C2-N3-C4-N5 -163°; C7-C8-S9-C10 -5°; C2-N3-C11-C12 -36°; C17-C18-C19-C20 -151°; N3 on C11 equatorial; C15 on C14 equatorial; C19 on C18 axial,0.02
3,C2-N3-C4-N5 141°; C7-C8-S9-C10 55°; C2-N3-C11-C12 -64°; C17-C18-C19-C20 -55°,2.36
4,C2-N3-C4-N5 -119°; C7-C8-S9-C10 90°; C2-N3-C11-C12 -168°; C17-C18-C19-C20 -175°; N3 on C11 equatorial; C15 on C14 equatorial; C19 on C18 axial,3.26

C#CN(c1nocc1SC)[C@H]1CN[C@H](C#N)C[C@@H]1C(C)C:

conformer,shape,relative energy (kcal/mol)
1,C2-N3-C4-N5 151°; C7-C8-S9-C10 -99°; C2-N3-C11-C12 -73°; C17-C18-C19-C20 60°; N3 on C11 equatorial; C15 on C14 equatorial; C19 on C18 equatorial,0.00
2,C2-N3-C4-N5 -158°; C7-C8-S9-C10 -115°; C2-N3-C11-C12 -69°; C17-C18-C19-C20 -52°; N3 on C11 equatorial; C15 on C14 equatorial; C19 on C18 equatorial,0.55
3,C2-N3-C4-N5 -169°; C7-C8-S9-C10 -110°; C2-N3-C11-C12 -69°; C17-C18-C19-C20 70°; N3 on C11 equatorial; C15 on C14 equatorial; C19 on C18 equatorial,0.73
4,C2-N3-C4-N5 -164°; C7-C8-S9-C10 -112°; C2-N3-C11-C12 -68°; C17-C18-C19-C20 72°; N3 on C11 equatorial; C15 on C14 equatorial; C19 on C18 equatorial,0.77
5,C2-N3-C4-N5 -23°; C7-C8-S9-C10 106°; C2-N3-C11-C12 -72°; C17-C18-C19-C20 -61°; N3 on C11 equatorial; C15 on C14 equatorial; C19 on C18 equatorial,1.56